Relaxed molecules, computed positions (Å). Atoms in the order of the SMILES, hydrogens last

atom,x (Å),y (Å),z (Å)
C1,-1.455,-3.270,-0.929
C2,-2.112,-2.813,-0.027
C3,-2.914,-2.235,1.050
C4,-2.755,-0.719,1.131
N5,-1.390,-0.408,1.516
C6,-0.853,0.649,1.068
C7,0.590,0.930,1.381
C8,1.507,0.580,0.228
C9,1.311,-0.597,-0.497
C10,2.167,-0.937,-1.537
C11,3.225,-0.096,-1.852
Cl12,4.292,-0.516,-3.152
C13,3.442,1.077,-1.145
C14,2.576,1.407,-0.107
O15,-1.542,1.501,0.265
C16,-0.911,2.685,-0.208
H17,-0.888,-3.688,-1.723
H18,-3.963,-2.485,0.885
H19,-2.611,-2.676,2.001
H20,-3.038,-0.264,0.180
H21,-3.432,-0.338,1.899
H22,0.739,1.972,1.663
H23,0.831,0.312,2.243
H24,0.484,-1.249,-0.248
H25,2.015,-1.845,-2.102
H26,4.269,1.720,-1.406
H27,2.740,2.324,0.446
H28,-0.010,2.458,-0.775
H29,-0.675,3.360,0.613
H30,-1.637,3.160,-0.860

Bonds of each atom but hydrogen, with their lengths:
C1: C2 1.206, H17 1.061
C2: C1 1.206, C3 1.462
C3: C2 1.462, C4 1.526, H18 1.091, H19 1.091
C4: C3 1.526, N5 1.452, H20 1.092, H21 1.092
N5: C4 1.452, C6 1.267
C6: N5 1.267, C7 1.503, O15 1.358
C7: C6 1.503, C8 1.514, H22 1.090, H23 1.088
C8: C7 1.514, C9 1.396, C14 1.392
C9: C8 1.396, C10 1.389, H24 1.082
C10: C9 1.389, C11 1.388, H25 1.080
C11: C10 1.388, Cl12 1.733, C13 1.387
Cl12: C11 1.733
C13: C11 1.387, C14 1.392, H26 1.080
C14: C8 1.392, C13 1.392, H27 1.083
O15: C6 1.358, C16 1.423
C16: O15 1.423, H28 1.088, H29 1.089, H30 1.085

Double bond: N5=C6
Triple bond: C1#C2
Aromatic bonds: C8:C9, C8:C14, C9:C10, C10:C11, C11:C13, C13:C14

SMILES: C#CCC/N=C(/Cc1ccc(Cl)cc1)OC

---

atom,x (Å),y (Å),z (Å)
C1,-0.491,-2.312,-1.059
C2,-1.469,-1.398,-0.325
C3,-1.782,-0.185,-1.196
C4,-2.760,-2.164,-0.048
C5,-0.889,-0.962,1.038
C6,0.396,-0.184,0.972
C7,1.634,-0.829,1.013
C8,2.822,-0.112,0.930
C9,2.800,1.272,0.803
C10,1.568,1.904,0.766
O11,1.529,3.305,0.709
C12,1.441,3.839,-0.522
F13,0.340,3.455,-1.171
F14,2.478,3.516,-1.295
F15,1.411,5.153,-0.391
C16,0.377,1.206,0.857
H17,-0.932,-2.660,-1.994
H18,-0.246,-3.188,-0.456
H19,0.436,-1.791,-1.298
H20,-2.239,-0.504,-2.133
H21,-2.481,0.487,-0.695
H22,-0.881,0.380,-1.437
H23,-3.482,-1.536,0.476
H24,-3.217,-2.498,-0.982
H25,-2.568,-3.045,0.567
H26,-0.731,-1.859,1.642
H27,-1.644,-0.360,1.549
H28,1.665,-1.906,1.120
H29,3.769,-0.629,0.971
H30,3.706,1.855,0.742
H31,-0.557,1.749,0.842

Bonds of each atom but hydrogen, with their lengths:
C1: C2 1.527, H17 1.091, H18 1.091, H19 1.090
C2: C1 1.527, C3 1.526, C4 1.526, C5 1.544
C3: C2 1.526, H20 1.090, H21 1.091, H22 1.090
C4: C2 1.526, H23 1.091, H24 1.092, H25 1.091
C5: C2 1.544, C6 1.504, H26 1.093, H27 1.092
C6: C5 1.504, C7 1.397, C16 1.395
C7: C6 1.397, C8 1.390, H28 1.083
C8: C7 1.390, C9 1.390, H29 1.080
C9: C8 1.390, C10 1.385, H30 1.079
C10: C9 1.385, O11 1.403, C16 1.383
O11: C10 1.403, C12 1.345
C12: O11 1.345, F13 1.334, F14 1.333, F15 1.321
F13: C12 1.334
F14: C12 1.333
F15: C12 1.321
C16: C6 1.395, C10 1.383, H31 1.080

Aromatic bonds: C6:C7, C6:C16, C7:C8, C8:C9, C9:C10, C10:C16

SMILES: CC(C)(C)Cc1cccc(OC(F)(F)F)c1